## Calculated bond lengths and angles of C=C[C@@](CS)(NC(C)=O)O[C@@H]1CCC[C@@](Cl)([N+](=O)[O-])C1 (gas phase, atoms numbered as in the SMILES, hydrogens last)

bond: length (Å)
C1=C2: 1.328
C2-C3: 1.509
C3-C4: 1.543
C4-S5: 1.822
C3-N6: 1.437
N6-C7: 1.374
C7-C8: 1.508
C7=O9: 1.213
C3-O10: 1.424
O10-C11: 1.420
C11-C12: 1.518
C12-C13: 1.526
C13-C14: 1.527
C14-C15: 1.516
C15-Cl16: 1.779
C15-N17: 1.542
N17=O18: 1.216
N17-O19: 1.220
C15-C20: 1.513
C20-C11: 1.528

angle: value (degrees)
C1-C2-C3: 124.3
C2-C3-C4: 106.1
C2-C3-N6: 111.2
C2-C3-O10: 107.3
C4-C3-N6: 108.2
C4-C3-O10: 109.0
N6-C3-O10: 114.7
C3-C4-S5: 115.8
C3-N6-C7: 124.9
N6-C7-C8: 114.3
N6-C7-O9: 122.7
C8-C7-O9: 123.0
C3-O10-C11: 119.5
O10-C11-C12: 109.5